Enthalpies of homolysis, computed (isolated molecules, 298.15 K, ±0.02 eV)

CCc1cccc(C(=O)CF)c1

bond  radicals formed                 enthalpy of homolysis (eV)
C-H   CCc1c[c]cc(C(=O)CF)c1 + [H]     4.889
C-H   CCc1[c]ccc(C(=O)CF)c1 + [H]     4.886
C-H   CCc1cc[c]c(C(=O)CF)c1 + [H]     4.850
C-H   CCc1[c]c(C(=O)CF)ccc1 + [H]     4.835
C-F   [CH2]C(=O)c1cccc(CC)c1 + [F]    4.455
C-C   [CH2]C + O=C(CF)c1c[c]ccc1      4.453
C-H   [CH2]Cc1cccc(C(=O)CF)c1 + [H]   4.414
C-C   CCc1c[c]ccc1 + O=[C]CF          4.239
C-H   CCc1cccc(C(=O)[CH]F)c1 + [H]    3.938
C-H   C[CH]c1cccc(C(=O)CF)c1 + [H]    3.801
C-C   CCc1cccc([C]=O)c1 + [CH2]F      3.539
C-C   [CH3] + [CH2]c1cccc(C(=O)CF)c1  3.389

CCc1cccc(C(=O)CN)c1

bond  radicals formed                 enthalpy of homolysis (eV)
C-H   CCc1c[c]cc(C(=O)CN)c1 + [H]     4.886
C-H   CCc1[c]ccc(C(=O)CN)c1 + [H]     4.886
C-H   CCc1cc[c]c(C(=O)CN)c1 + [H]     4.850
C-H   CCc1[c]c(C(=O)CN)ccc1 + [H]     4.833
C-C   [CH2]C + NCC(=O)c1c[c]ccc1      4.444
C-H   [CH2]Cc1cccc(C(=O)CN)c1 + [H]   4.412
N-H   CCc1cccc(C(=O)C[NH])c1 + [H]    4.343
C-C   CCc1c[c]ccc1 + NC[C]=O          4.233
C-H   C[CH]c1cccc(C(=O)CN)c1 + [H]    3.797
C-N   [CH2]C(=O)c1cccc(CC)c1 + [NH2]  3.503
C-C   [CH3] + [CH2]c1cccc(C(=O)CN)c1  3.378
C-C   CCc1cccc([C]=O)c1 + [CH2]N      3.356
C-H   CCc1cccc(C(=O)[CH]N)c1 + [H]    3.294

CCc1cccc(C(=O)CNC(C)=O)c1

bond  radicals formed                       enthalpy of homolysis (eV)
C-H   CCc1c[c]cc(C(=O)CNC(C)=O)c1 + [H]     4.890
C-H   CCc1[c]ccc(C(=O)CNC(C)=O)c1 + [H]     4.887
C-H   CCc1cc[c]c(C(=O)CNC(C)=O)c1 + [H]     4.877
C-H   CCc1[c]c(C(=O)CNC(C)=O)ccc1 + [H]     4.856
N-H   CCc1cccc(C(=O)C[N]C(C)=O)c1 + [H]     4.798
C-C   [CH2]C + CC(=O)NCC(=O)c1c[c]ccc1      4.455
C-H   [CH2]Cc1cccc(C(=O)CNC(C)=O)c1 + [H]   4.416
C-C   CCc1c[c]ccc1 + CC(=O)NC[C]=O          4.388
C-H   [CH2]C(=O)NCC(=O)c1cccc(CC)c1 + [H]   4.268
C-N   CCc1cccc(C(=O)C[NH])c1 + C[C]=O       4.240
C-N   [CH2]C(=O)c1cccc(CC)c1 + CC([NH])=O   3.987
C-C   CCc1cccc(C(=O)CN[C]=O)c1 + [CH3]      3.863
C-H   C[CH]c1cccc(C(=O)CNC(C)=O)c1 + [H]    3.797
C-H   CCc1cccc(C(=O)[CH]NC(C)=O)c1 + [H]    3.519
C-C   CCc1cccc([C]=O)c1 + [CH2]NC(C)=O      3.448
C-C   [CH3] + [CH2]c1cccc(C(=O)CNC(C)=O)c1  3.381

CCc1cccc(C(=O)COC(C)=O)c1

bond  radicals formed                       enthalpy of homolysis (eV)
C-H   CCc1c[c]cc(C(=O)COC(C)=O)c1 + [H]     4.894
C-H   CCc1[c]ccc(C(=O)COC(C)=O)c1 + [H]     4.888
C-H   CCc1cc[c]c(C(=O)COC(C)=O)c1 + [H]     4.848
C-H   CCc1[c]c(C(=O)COC(C)=O)ccc1 + [H]     4.833
C-C   [CH2]C + CC(=O)OCC(=O)c1c[c]ccc1      4.453
C-H   [CH2]Cc1cccc(C(=O)COC(C)=O)c1 + [H]   4.415
C-O   CCc1cccc(C(=O)C[O])c1 + C[C]=O        4.347
C-H   [CH2]C(=O)OCC(=O)c1cccc(CC)c1 + [H]   4.284
C-C   CCc1c[c]ccc1 + CC(=O)OC[C]=O          4.279
C-C   CCc1cccc(C(=O)CO[C]=O)c1 + [CH3]      4.163
C-H   CCc1cccc(C(=O)[CH]OC(C)=O)c1 + [H]    3.926
C-H   C[CH]c1cccc(C(=O)COC(C)=O)c1 + [H]    3.800
C-C   CCc1cccc([C]=O)c1 + [CH2]OC(C)=O      3.549
C-O   [CH2]C(=O)c1cccc(CC)c1 + CC([O])=O    3.535
C-C   [CH3] + [CH2]c1cccc(C(=O)COC(C)=O)c1  3.382